Enthalpies of isomers of C12H20FNO2 (calculated, isolated molecules, 298.15 K, machine-learned potential, ±0.011 eV)

isomer	ΔH relative to the lowest isomer listed (eV)
CC[C@]12C[C@H](F)C[C@]1(NC)OCC[C@H]2C=O	0.293
CC[C@]12C[C@@H](F)C[C@]1(NC)OCC[C@@H]2C=O	0.279
CC[C@]12C[C@@H](F)C[C@]1(NC)OCC[C@H]2C=O	0.242
CC[C@]12C[C@H](F)C[C@@]1(NC)OCC[C@@H]2C=O	0.000